## Computed isomers (isolated molecules, 298.15 K)

### C6H12N2O (±1.7 kJ/mol)

isomer: enthalpy above the lowest of these (kJ/mol)
CN(C)/C=C/C=N/CO: 0.0
COC/C=C/C=N/CN: 30.8

### C8H15NOS (±2 kJ/mol)

CC(=O)N[C@H]1C[C@H](C)CCS1: 0.0
CC1(C)CSCC[C@H]1NC=O: 14.7
CS[C@H]1CCCCN1C(C)=O: 29.9
CC(C)[C@]12OCN[C@H]1CCS2: 84.3
CC(=O)[C@]1(S)CCCCNC1: 102.7
C1CC[C@H]2CSCN[C@@H]2OC1: 117.9
OCC[C@H]1N[C@@H]2CCCS[C@H]12: 161.3
CC(C)(CC=O)NC[C@H]1CS1: 165.4
CS[C@]12CCOC[C@@]1(N)CC2: 170.4
C1CC[C@H](N[C@H]2CS2)COC1: 188.7
ON[C@H]1CC[C@H]2CCC[C@@H]2S1: 200.5
ON[C@H]1CC[C@H]2CSCC[C@@H]21: 201.7

### C6H10N2O (±0.8 kJ/mol)

CN(C)/N=C/C=C/C=O: 0.0
CN(C)/N=C/C=C\C=O: 8.6
CN(C)/N=C\C=C\C=O: 27.2
CN(C)/N=C\C=C/C=O: 38.2

### C10H13NO4 (±1 kJ/mol)

CC[C@H](O)[C@@H](O)c1ccc([N+](=O)[O-])cc1: 0.0
CC[C@H](O)[C@H](O)c1ccc([N+](=O)[O-])cc1: 3.8

### C8H11FO3 (±0.9 kJ/mol)

CC(=O)O[C@H]1CC[C@H](CF)C1=O: 0.0
CC(=O)O[C@H]1CC[C@@H](CF)C1=O: 2.5

### C12H25BN2O2 (±1.1 kJ/mol)

CC(C)N1CC[C@H](B(O)O)[C@@H]1NC1CCCC1: 0.0
CC(C)N1CC[C@H](B(O)O)[C@H]1NC1CCCC1: 19.1